A distorted molecule, computed positions (pm) and forces (nN, ±0.014). Atoms in the order of the SMILES, hydrogens last

COC(=O)c1ncccn1

Energy above the relaxed shape: 1630 zJ

atom x y z Fx Fy Fz
C1 -309.7 -49.5 50.8 -18.012 -1.284 -0.938
O2 -197.5 -8.4 8.3 8.815 -0.472 -8.602
C3 -92.9 -46.5 76.7 -8.887 -0.748 11.724
O4 -108.2 -75.4 196.8 -0.310 -1.811 -1.502
C5 29.8 -15.3 43.5 13.213 7.598 -12.286
N6 23.2 58.4 -109.1 2.258 -4.290 7.888
C7 147.9 87.4 -139.2 -3.487 3.095 -13.297
C8 269.4 68.4 -92.6 10.348 -5.665 10.023
C9 263.0 -14.7 47.0 -24.783 8.926 -21.533
N10 146.1 -22.9 111.0 -2.644 -3.081 -1.406
H11 -329.8 8.7 129.8 -2.046 2.700 5.770
H12 -361.3 -148.5 78.0 4.022 0.538 -1.344
H13 -414.8 -4.8 -21.9 5.562 -1.824 2.062
H14 156.5 119.8 -275.0 -0.719 -0.262 6.152
H15 397.5 98.2 -125.4 -7.605 -1.389 0.737
H16 331.2 -17.2 95.5 24.280 -2.032 16.550